Calculated electron affinities of radicals (gas phase, 298.15 K, ±0.6 kcal/mol)

| radical | anion | electron affinity (kcal/mol) |
| --- | --- | --- |
| C=CCC(N)=N[O] | C=CCC(N)=N[O-] | 37.4 |
| [CH2]C(=O)c1cc(Cc2ccccc2)[nH]n1 | [CH2-]C(=O)c1cc(Cc2ccccc2)[nH]n1 | 41.4 |
| C=CCC([NH])=NO | C=CCC([NH-])=NO | 43.2 |
| C=CC=Cc1ccc([O])c([N+](=O)[O-])n1 | C=CC=Cc1ccc([O-])c([N+](=O)[O-])n1 | 74.4 |
| CC(=O)C1=N[N]C(Cc2ccccc2)=C1 | CC(=O)c1cc(Cc2ccccc2)[n-]n1 | 81.5 |